Acidities, computed (gas phase, 298.15 K, from a machine-learned potential, ±2 kJ/mol):

CC(C)c1cc(CC(=O)O)n[nH]1

{"ion_formed": "CC(C)c1cc(CC(=O)O)n[n-]1", "atom": "N", "deprotonation_enthalpy_kj_per_mol": 1396.4}
{"ion_formed": "CC(C)c1cc(CC(=O)[O-])n[nH]1", "atom": "O", "deprotonation_enthalpy_kj_per_mol": 1441.6}
{"ion_formed": "CC(C)c1cc([CH-]C(=O)O)n[nH]1", "atom": "C", "deprotonation_enthalpy_kj_per_mol": 1493.0}

CC(=O)OCC(N)CCC(C)(C)C

{"ion_formed": "[CH2-]C(=O)OCC(N)CCC(C)(C)C", "atom": "C", "deprotonation_enthalpy_kj_per_mol": 1526.9}
{"ion_formed": "CC(=O)OCC([NH-])CCC(C)(C)C", "atom": "N", "deprotonation_enthalpy_kj_per_mol": 1619.5}

CN(c1nnon1)c1onnc1NC(=O)c1nsc(C=NO)n1

{"ion_formed": "CN(c1nnon1)c1onnc1NC(=O)c1nsc(C=N[O-])n1", "atom": "O", "deprotonation_enthalpy_kj_per_mol": 1331.7}
{"ion_formed": "CN(c1nnon1)c1onnc1[N-]C(=O)c1nsc(C=NO)n1", "atom": "N", "deprotonation_enthalpy_kj_per_mol": 1382.3}